Heats of reaction, calculated (gas phase, 298.15 K, from a machine-learned potential, ±0.8 kcal/mol)

reaction: type | ΔH (kcal/mol) | Gibbs energy of reaction (kcal/mol) | log10 K
CP(C)COCOCF + ClCl (chlorine) → CP(C)COC(Cl)OCF + Cl (hydrogen chloride): chlorination of a saturated carbon | -30.6 | -29.7 | 21.8
CP(C)COCOCF + ClCl (chlorine) → CP(C)C(Cl)OCOCF + Cl (hydrogen chloride): chlorination of a saturated carbon | -30.2 | -29.5 | 21.6
CP(C)COCOCc1ccncc1 + ClCl (chlorine) → CP(C)C(Cl)OCOCc1ccncc1 + Cl (hydrogen chloride): chlorination of a saturated carbon | -32.4 | -31.4 | 23.0
CP(C)COCOCc1ccncc1 + ClCl (chlorine) → CP(C)COCOCc1ccnc(Cl)c1 + Cl (hydrogen chloride): chlorination of the aromatic ring | -31.0 | -30.5 | 22.3
CP(C)COCOCc1ccncc1 + O[N+](=O)[O-] (nitric acid) → CP(C)COCOCc1ccncc1[N+](=O)[O-] + O (water): nitration of the aromatic ring with nitric acid | -27.6 | -25.4 | 18.6
CP(C)COCOCc1ccncc1 + C (methane) → COCOCP(C)C + Cc1ccncc1: exchange of groups with methane | 3.8 | 0.0 | 0.0
CP(C)COCOCc1ccncc1 + ClCl (chlorine) → CP(C)COCOC(Cl)c1ccncc1 + Cl (hydrogen chloride): chlorination of a saturated carbon | -32.5 | -31.7 | 23.2
CP(C)COCOCc1ccncc1 + ClCl (chlorine) → CP(C)COCOCc1ccncc1Cl + Cl (hydrogen chloride): chlorination of the aromatic ring | -28.9 | -28.1 | 20.6
CP(C)COCOCc1ccncc1 + O[N+](=O)[O-] (nitric acid) → CP(C)COCOCc1ccnc([N+](=O)[O-])c1 + O (water): nitration of the aromatic ring with nitric acid | -28.6 | -26.8 | 19.7
CS(=O)(=O)COCOCCCO + ClCl (chlorine) → CS(=O)(=O)COCOC(Cl)CCO + Cl (hydrogen chloride): chlorination of a saturated carbon | -32.4 | -33.0 | 24.2
CS(=O)(=O)COCOCCCO + ClCl (chlorine) → CS(=O)(=O)COCOCC(Cl)CO + Cl (hydrogen chloride): chlorination of a saturated carbon | -31.1 | -31.0 | 22.7
CS(=O)(=O)COCOCCCO → C=CCOCOCS(C)(=O)=O + O (water): loss of water | 9.7 | -2.8 | 2.1
CS(=O)(=O)COCOCCCO + C (methane) → CCCOCOCS(C)(=O)=O + CO (methanol): exchange of groups with methane | 5.8 | 2.2 | -1.6
CS(=O)(=O)COCOCCCO → CS(=O)(=O)COCOCCC=O + [H][H] (hydrogen): loss of hydrogen from the alcohol | 17.8 | 7.9 | -5.8
CS(=O)(=O)COCOCCCO + C (methane) → CCO (ethanol) + CCOCOCS(C)(=O)=O: exchange of groups with methane | 3.4 | -0.2 | 0.1
CS(=O)(=O)COCOCF + ClCl (chlorine) → O=S(=O)(CCl)COCOCF + Cl (hydrogen chloride): chlorination of a saturated carbon | -20.5 | -20.1 | 14.7
CS(=O)(=O)COCOCF + ClCl (chlorine) → CS(=O)(=O)C(Cl)OCOCF + Cl (hydrogen chloride): chlorination of a saturated carbon | -27.2 | -26.8 | 19.7